Reaction enthalpies from bond strengths, computed (isolated molecules, 298.15 K, bond dissociation enthalpies in kcal/mol, ±0.5 kcal/mol)

CC(=O)Nc1coc(C(N)=O)n1 + hydrogen, [H][H] -> CC(=O)Nc1cocn1 + formamide, NC=O: ΔH -1.8 kcal/mol
  broken: C-C in CC(=O)Nc1coc(C(N)=O)n1 107.2, H-H in hydrogen, [H][H] 104.1
  formed: C-H in CC(=O)Nc1cocn1 119.3, C-H in formamide, NC=O 93.8

CC(=O)Nc1coc(F)n1 + hydrogen, [H][H] -> CC(=O)Nc1cocn1 + hydrogen fluoride, F: ΔH -19.8 kcal/mol
  broken: C-F in CC(=O)Nc1coc(F)n1 131.7, H-H in hydrogen, [H][H] 104.1
  formed: C-H in CC(=O)Nc1cocn1 119.3, F-H in hydrogen fluoride, F 136.3